**Bond dissociation enthalpy by substituent, computed (isolated molecules, 298.15 K, ±0.02 eV)**

| substituent | molecule | product | bond dissociation enthalpy (eV) |
| --- | --- | --- | --- |
| tert-butyl | CC(C)(C)CC(N)CCl | CC(C)(C)C[CH]CCl + [NH2] | 3.635 |
| methylsulfonyl | CS(=O)(=O)CC(N)CCl | CS(=O)(=O)C[CH]CCl + [NH2] | 3.693 |
| isopropyl | CC(C)CC(N)CCl | CC(C)C[CH]CCl + [NH2] | 3.714 |
| H | CC(N)CCl | C[CH]CCl + [NH2] | 3.717 |
| mercapto | NC(CS)CCl | [NH2] + SC[CH]CCl | 3.717 |
| methylthio | CSCC(N)CCl | CSC[CH]CCl + [NH2] | 3.721 |
| trifluoromethyl | NC(CCl)CC(F)(F)F | [NH2] + FC(F)(F)C[CH]CCl | 3.723 |
| ethyl | CCCC(N)CCl | CCC[CH]CCl + [NH2] | 3.727 |
| aminomethyl | NCCC(N)CCl | NCC[CH]CCl + [NH2] | 3.729 |
| phenyl | NC(CCl)Cc1ccccc1 | [NH2] + ClC[CH]Cc1ccccc1 | 3.748 |
| amino | NCC(N)CCl | NC[CH]CCl + [NH2] | 3.750 |
| benzyl | NC(CCl)CCc1ccccc1 | [NH2] + ClC[CH]CCc1ccccc1 | 3.750 |
| fluoro | NC(CF)CCl | [NH2] + FC[CH]CCl | 3.764 |
| methoxy | COCC(N)CCl | COC[CH]CCl + [NH2] | 3.768 |
| carbamoyl | NC(=O)CC(N)CCl | NC(=O)C[CH]CCl + [NH2] | 3.774 |
| carboxy | NC(CCl)CC(=O)O | [NH2] + O=C(O)C[CH]CCl | 3.776 |
| methoxycarbonyl | COC(=O)CC(N)CCl | COC(=O)C[CH]CCl + [NH2] | 3.778 |
| acetamido | CC(=O)NCC(N)CCl | CC(=O)NC[CH]CCl + [NH2] | 3.783 |
| hydroxymethyl | NC(CCl)CCO | [NH2] + OCC[CH]CCl | 3.785 |
| hydroxy | NC(CO)CCl | [NH2] + OC[CH]CCl | 3.837 |